Vibrations, calculated (gas phase, harmonic):

C=CCC#CCc1ccc(OC)cc1, C13H14O

Harmonic vibrations (cm^-1): 12, 27, 37, 80, 113, 134, 156, 206, 229, 255, 311, 316, 338, 366, 400, 424, 478, 517, 547, 567, 620, 645, 711, 760, 793, 826, 834, 845, 926, 931, 943, 963, 972, 977, 1021, 1032, 1069, 1084, 1127, 1165, 1183, 1196, 1212, 1216, 1235, 1243, 1286, 1317, 1325, 1337, 1363, 1369, 1447, 1455, 1474, 1478, 1480, 1506, 1518, 1556, 1631, 1666, 1694, 2319, 3020, 3029, 3030, 3058, 3074, 3088, 3146, 3157, 3160, 3172, 3182, 3205, 3217, 3242
Zero-point energy: 145.9 kcal/mol
Entropy at 298.15 K (vibrations below 60 cm^-1 counted as 60): 496.0 J/(mol K)
Rotational constants (GHz): 1.236, 0.317, 0.262

C=CCC#C[S@@](C)=O, C6H8OS

Harmonic vibrations (cm^-1): 12, 52, 87, 147, 175, 235, 275, 321, 372, 412, 435, 536, 563, 665, 692, 906, 950, 954, 964, 980, 1016, 1021, 1105, 1130, 1237, 1326, 1331, 1358, 1452, 1454, 1469, 1473, 1696, 2248, 3035, 3050, 3067, 3151, 3160, 3166, 3170, 3247
Zero-point energy: 77.3 kcal/mol
Entropy at 298.15 K (vibrations below 60 cm^-1 counted as 60): 410.0 J/(mol K)
Rotational constants (GHz): 3.659, 0.784, 0.714

C=CCCC#CC(C)=O, C8H10O

Harmonic vibrations (cm^-1): 7, 45, 76, 102, 125, 140, 182, 301, 359, 392, 419, 498, 584, 587, 664, 673, 826, 888, 940, 970, 998, 1018, 1036, 1047, 1072, 1144, 1216, 1262, 1270, 1322, 1355, 1366, 1397, 1462, 1472, 1476, 1480, 1490, 1696, 1738, 2283, 3040, 3047, 3048, 3088, 3096, 3121, 3142, 3160, 3166, 3237
Zero-point energy: 98.0 kcal/mol
Entropy at 298.15 K (vibrations below 60 cm^-1 counted as 60): 429.8 J/(mol K)
Rotational constants (GHz): 3.548, 0.636, 0.566

C=CCCC#COC(F)(F)F, C7H7F3O

Harmonic vibrations (cm^-1): 9, 35, 51, 73, 98, 152, 246, 296, 353, 376, 402, 430, 453, 511, 571, 622, 655, 695, 783, 848, 898, 940, 955, 976, 1016, 1036, 1133, 1222, 1244, 1249, 1254, 1266, 1318, 1324, 1355, 1382, 1460, 1488, 1494, 1697, 2378, 3040, 3048, 3088, 3098, 3140, 3148, 3238
Zero-point energy: 80.8 kcal/mol
Entropy at 298.15 K (vibrations below 60 cm^-1 counted as 60): 448.0 J/(mol K)
Rotational constants (GHz): 1.994, 0.593, 0.508